Geometry (computed, isolated molecules, Å, at the energy minimum):

C[S@@](=O)C(=O)/C=C/[C@@H](O)[S@@](C)=O, C6H10O4S2

Rotational constants (GHz): 1.591, 0.316, 0.293

22
C[S@@](=O)C(=O)/C=C/[C@@H](O)[S@@](C)=O C6H10O4S2
S 2.309 0.445 -1.416
C -1.487 0.884 1.608
O 2.048 1.872 -1.768
H 0.476 -0.795 0.676
S -0.868 -0.123 3.053
H -2.402 -1.262 4.410
H 2.987 -1.410 -2.746
C 2.860 -0.344 -2.929
O -2.302 1.727 1.895
C -2.516 -0.696 3.490
H 0.319 1.382 -2.400
H 0.640 -1.286 -1.775
H -3.157 0.168 3.641
C 0.028 -0.152 -0.071
C -0.949 0.704 0.259
C 0.566 -0.245 -1.459
H -2.885 -1.338 2.693
O -0.096 -1.320 2.633
H 2.125 -0.157 -3.709
H -1.406 1.338 -0.490
O -0.107 0.500 -2.410
H 3.815 0.108 -3.185

C[S@](=O)C(=O)/C=C/[C@@H](O)[S@@](C)=O, C6H10O4S2

Rotational constants (GHz): 1.426, 0.333, 0.309

22
C[S@](=O)C(=O)/C=C/[C@@H](O)[S@@](C)=O C6H10O4S2
H 0.117 1.311 -0.191
S 1.865 -0.969 -1.137
H 1.457 -1.986 1.017
O 1.338 -2.339 -0.866
H -3.225 0.399 -1.377
O 1.749 -1.167 1.466
O -1.502 2.502 -0.750
S -2.578 2.080 0.183
H -4.482 0.676 -0.117
C 0.251 0.482 0.492
H -0.635 -0.783 1.932
O -3.027 0.181 1.901
H 3.896 -1.524 -0.036
H -4.255 1.856 -1.444
C -3.766 1.139 -0.791
C 1.598 -0.159 0.531
H 4.081 -0.098 -1.118
H 2.380 0.591 0.654
H 3.977 -1.740 -1.810
C -2.121 0.598 1.221
C 3.649 -1.091 -1.002
C -0.767 0.042 1.243

C[S@](=O)C(=O)/C=C/[C@H](O)[S@@](C)=O, C6H10O4S2

Rotational constants (GHz): 1.462, 0.369, 0.326

22
C[S@](=O)C(=O)/C=C/[C@H](O)[S@@](C)=O C6H10O4S2
H 3.652 0.468 -2.635
O 2.301 0.363 -0.009
H 2.202 1.068 -3.493
O -0.001 2.094 -2.547
C 0.243 1.341 -1.639
H -1.527 -2.336 0.235
O -2.678 -0.666 0.636
H -1.108 0.874 2.277
H 0.612 0.370 2.097
H -0.190 0.286 3.695
S 2.044 1.305 -1.130
H 0.552 -0.945 -0.242
C -1.449 -1.295 0.572
C -0.750 0.588 -0.872
C 2.566 0.487 -2.649
C -0.328 0.197 2.620
C -0.456 -0.549 -0.229
H 2.169 -0.526 -2.657
O -2.165 -1.649 3.039
H -1.760 0.979 -0.886
S -0.854 -1.493 2.341
H -3.076 -0.961 1.478

C[S@](=O)C(=O)/C=C\[C@@H](O)[S@@](C)=O, C6H10O4S2

Rotational constants (GHz): 1.601, 0.353, 0.330

22
C[S@](=O)C(=O)/C=C\[C@@H](O)[S@@](C)=O C6H10O4S2
H 1.701 -0.264 3.071
C 0.590 0.068 1.564
C -0.801 -0.501 -1.016
H -0.692 -1.559 2.246
O -2.931 -1.867 -1.989
H 2.787 1.714 1.384
C -2.592 0.712 -2.549
H -1.837 -2.021 0.137
H 2.260 1.605 -0.337
C 2.844 1.145 0.458
C -1.077 -1.257 0.203
S -1.878 -0.940 -2.459
H -1.785 1.429 -2.685
S 2.194 -0.499 0.754
H -3.258 0.714 -3.406
O 2.928 -1.027 1.945
O 0.894 0.269 2.900
H 3.879 1.021 0.150
H -3.149 0.902 -1.634
O 0.059 0.338 -1.179
H 0.315 1.004 1.082
C -0.449 -0.985 1.360

CC(C)[C@@H](O)c1ccc2c(n1)C[C@@H](F)N2, C11H15FN2O

Rotational constants (GHz): 1.392, 0.314, 0.301

30
CC(C)[C@@H](O)c1ccc2c(n1)C[C@@H](F)N2 C11H15FN2O
H 2.560 3.309 -1.161
C 0.661 -0.626 1.485
F -2.957 -3.143 -1.029
C -0.127 -1.751 1.714
H 1.195 1.481 -2.383
C 3.123 2.508 -0.684
C -3.328 -2.425 0.117
H -3.296 -0.723 -1.222
H 2.648 0.484 -2.469
C 2.236 1.283 -0.506
H 3.984 2.272 -1.309
H 2.807 0.509 0.018
H 1.433 2.017 1.339
O 0.257 2.650 -0.195
C 0.190 0.416 0.690
N -1.025 0.393 0.122
H -0.585 2.232 -0.423
C -1.768 -0.680 0.335
H -2.188 -3.667 1.336
H 1.645 -0.554 1.928
C -1.372 -1.766 1.112
H 3.488 2.875 0.275
H 0.223 -2.564 2.335
C -3.162 -0.934 -0.165
H -3.887 -0.354 0.408
H 1.177 -0.164 -1.743
C 1.038 1.634 0.391
C 1.785 0.734 -1.853
N -2.416 -2.698 1.187
H -4.338 -2.748 0.350

C=C[C@@H](O)/C=C/C(=O)CC, C8H12O2

Rotational constants (GHz): 3.503, 0.506, 0.462

22
C=C[C@@H](O)/C=C/C(=O)CC C8H12O2
C -2.287 -0.951 -3.459
H 0.450 -1.153 0.805
C 0.774 1.022 1.116
H 1.427 0.097 2.899
H 1.737 2.584 3.216
H -1.512 -3.079 -1.033
C -0.850 -0.020 -0.396
H 2.921 2.599 1.924
C 1.863 0.731 2.122
H -2.638 -1.019 -0.903
O -1.111 -2.371 -0.525
C -1.562 -1.143 -1.078
C -1.316 -1.102 -2.559
H -0.282 -1.214 -2.865
O 0.451 2.157 0.826
H -2.077 -0.928 -4.518
C 0.124 -0.168 0.503
H -1.155 0.982 -0.676
H -3.318 -0.837 -3.152
H 2.608 0.105 1.623
H 3.268 1.725 3.421
C 2.487 1.982 2.708